# Bond dissociation enthalpies, computed (gas phase, 298.15 K, some bonds left out, machine-learned potential, ±0.5 kcal/mol)

## CC1CN(C#N)CCO1

bond,radicals formed,bond dissociation enthalpy (kcal/mol)
C-C,methyl radical ([CH3]) + N#CN1C[CH]OCC1,90.6
C-N,CC1C[N]CCO1 + [C]#N,109.7
C-H,[CH2]C1CN(C#N)CCO1 + hydrogen atom ([H]),103.1
C-H,C[C]1CN(C#N)CCO1 + hydrogen atom ([H]),96.5
C-H,CC1[CH]N(C#N)CCO1 + hydrogen atom ([H]),96.0
C-H,CC1CN(C#N)[CH]CO1 + hydrogen atom ([H]),95.8
C-H,CC1CN(C#N)C[CH]O1 + hydrogen atom ([H]),97.6

## CC(=O)BCC(C)C

bond,radicals formed,bond dissociation enthalpy (kcal/mol)
C-C,methyl radical ([CH3]) + CC(C)CB[C]=O,54.8
C-B,acetyl radical (C[C]=O) + [BH]CC(C)C,88.8
C-C,[CH2]BC(C)=O + isopropyl radical (C[CH]C),79.1
C-H,[CH2]C(=O)BCC(C)C + hydrogen atom ([H]),95.5
C-H,CC(=O)B[CH]C(C)C + hydrogen atom ([H]),89.5
C-H,[CH2]C(C)CBC(C)=O + hydrogen atom ([H]),101.9

## C=CCC(C)CF

bond,radicals formed,bond dissociation enthalpy (kcal/mol)
C-C,vinyl radical ([CH]=C) + [CH2]C(C)CF,100.6
C-C,allyl radical ([CH2]C=C) + C[CH]CF,74.2
C-C,C=CC[CH]CF + methyl radical ([CH3]),89.9
C-C,C=CC[CH]C + [CH2]F,91.1
C-F,[CH2]C(C)CC=C + fluorine atom ([F]),113.4
C-H,[CH]=CCC(C)CF + hydrogen atom ([H]),111.2
C-H,C=[C]CC(C)CF + hydrogen atom ([H]),107.6
C-H,C=C[CH]C(C)CF + hydrogen atom ([H]),85.5
C-H,C=CC[C](C)CF + hydrogen atom ([H]),97.6
C-H,[CH2]C(CF)CC=C + hydrogen atom ([H]),102.0
C-H,C=CCC(C)[CH]F + hydrogen atom ([H]),100.0

## COCc1ccc[nH]1

bond,radicals formed,bond dissociation enthalpy (kcal/mol)
C-O,methyl radical ([CH3]) + [O]Cc1ccc[nH]1,83.9
C-O,methoxy radical (C[O]) + [CH2]c1ccc[nH]1,71.4
C-C,[CH2]OC + [c]1ccc[nH]1,107.8
C-H,[CH2]OCc1ccc[nH]1 + hydrogen atom ([H]),96.6
C-H,CO[CH]c1ccc[nH]1 + hydrogen atom ([H]),84.1
C-H,COCc1[c]cc[nH]1 + hydrogen atom ([H]),119.3
C-H,COCc1c[c]c[nH]1 + hydrogen atom ([H]),119.3
C-H,COCc1cc[c][nH]1 + hydrogen atom ([H]),119.6
N-H,COCC1=CC=C[N]1 + hydrogen atom ([H]),93.8